# Reaction energies, calculated (gas phase, 298.15 K, machine-learned potential, ±0.8 kcal/mol)

| reaction | type | ΔH (kcal/mol) | ΔG (kcal/mol) | log10 K |
| --- | --- | --- | --- | --- |
| COC1(S(C)(=O)=O)CS1 + hydrogen peroxide (OO) → COC1(S(C)(=O)=O)CS1=O + water (O) | oxidation of the sulfur atom with hydrogen peroxide | -46.9 | -46.0 | 33.7 |
| COC1(S(C)(=O)=O)CS1 + chlorine (ClCl) → COC1(S(=O)(=O)CCl)CS1 + hydrogen chloride (Cl) | chlorination of a saturated carbon | -23.0 | -22.3 | 16.4 |
| COC1(S(C)(=O)=O)CS1 + chlorine (ClCl) → CS(=O)(=O)C1(OCCl)CS1 + hydrogen chloride (Cl) | chlorination of a saturated carbon | -28.2 | -27.4 | 20.1 |
| C=CCOc1cccc(F)c1 + nitric acid (O[N+](=O)[O-]) → C=CCOc1cc(F)ccc1[N+](=O)[O-] + water (O) | nitration of the aromatic ring with nitric acid | -24.9 | -23.4 | 17.2 |
| C=CCOc1cccc(F)c1 + chlorine (ClCl) → C=CCOc1cc(F)cc(Cl)c1 + hydrogen chloride (Cl) | chlorination of the aromatic ring | -28.7 | -28.2 | 20.6 |
| C=CCOc1cccc(F)c1 + chlorine (ClCl) → C=CCOc1ccc(Cl)c(F)c1 + hydrogen chloride (Cl) | chlorination of the aromatic ring | -26.3 | -25.7 | 18.9 |
| C=CCOc1cccc(F)c1 + methane (C) → propene (C=CC) + COc1cccc(F)c1 | exchange of groups with methane | 3.8 | 1.8 | -1.3 |
| C=CCOc1cccc(F)c1 + hydrogen chloride (Cl) → CC(Cl)COc1cccc(F)c1 | addition of hydrogen chloride to the C=C bond | -18.3 | -7.4 | 5.5 |
| C=CCOc1cccc(F)c1 + water (O) → CC(O)COc1cccc(F)c1 | addition of water to the C=C bond | -14.9 | -3.5 | 2.6 |
| C=CCOc1cccc(F)c1 + nitric acid (O[N+](=O)[O-]) → C=CCOc1ccc([N+](=O)[O-])c(F)c1 + water (O) | nitration of the aromatic ring with nitric acid | -24.3 | -22.9 | 16.8 |
| C=CCOc1cccc(F)c1 + 1,3-butadiene (C=CC=C) → Fc1cccc(OCC2CC=CCC2)c1 | Diels-Alder reaction with 1,3-butadiene | -41.4 | -26.4 | 19.3 |
| CC(=O)NCC=NCCc1ccccc1 + nitric acid (O[N+](=O)[O-]) → CC(=O)NCC=NCCc1ccccc1[N+](=O)[O-] + water (O) | nitration of the aromatic ring with nitric acid | -28.1 | -26.1 | 19.2 |
| CC(=O)NCC=NCCc1ccccc1 + chlorine (ClCl) → CC(=O)NCC=NCCc1ccccc1Cl + hydrogen chloride (Cl) | chlorination of the aromatic ring | -29.0 | -28.4 | 20.8 |
| CC(=O)NCC=NCCc1ccccc1 + chlorine (ClCl) → CC(=O)NCC=NCCc1ccc(Cl)cc1 + hydrogen chloride (Cl) | chlorination of the aromatic ring | -28.2 | -27.9 | 20.4 |
| CC(=O)NCC=NCCc1ccccc1 + methane (C) → CC=NCCc1ccccc1 + N-methylacetamide (CNC(C)=O) | exchange of groups with methane | 6.1 | 2.2 | -1.6 |
| CC(=O)NCC=NCCc1ccccc1 + water (O) → acetic acid (CC(=O)O) + NCC=NCCc1ccccc1 | hydrolysis of the C(=O)-N bond | 7.4 | 5.3 | -3.9 |
| CC(=O)NCC=NCCc1ccccc1 + nitric acid (O[N+](=O)[O-]) → CC(=O)NCC=NCCc1cccc([N+](=O)[O-])c1 + water (O) | nitration of the aromatic ring with nitric acid | -28.6 | -26.3 | 19.2 |
| CC(=O)NCC=NCCc1ccccc1 + chlorine (ClCl) → CC(=O)NCC=NCC(Cl)c1ccccc1 + hydrogen chloride (Cl) | chlorination of a saturated carbon | -29.0 | -28.4 | 20.8 |
| CC(=O)NCC=NCCc1ccccc1 + methane (C) → ethylbenzene (CCc1ccccc1) + CN=CCNC(C)=O | exchange of groups with methane | 5.7 | 2.3 | -1.7 |
| CC(=O)Nc1ccc(C#N)nn1 + chlorine (ClCl) → CC(=O)Nc1cc(Cl)c(C#N)nn1 + hydrogen chloride (Cl) | chlorination of the aromatic ring | -26.5 | -25.9 | 19.0 |
| CC(=O)Nc1ccc(C#N)nn1 + nitric acid (O[N+](=O)[O-]) → CC(=O)Nc1cc([N+](=O)[O-])c(C#N)nn1 + water (O) | nitration of the aromatic ring with nitric acid | -19.2 | -17.8 | 13.1 |
| CC(=O)Nc1ccc(C#N)nn1 + chlorine (ClCl) → CC(=O)Nc1nnc(C#N)cc1Cl + hydrogen chloride (Cl) | chlorination of the aromatic ring | -22.8 | -21.7 | 15.9 |
| CC(=O)Nc1ccc(C#N)nn1 + methane (C) → hydrogen cyanide (C#N) + CC(=O)Nc1ccc(C)nn1 | exchange of groups with methane | 3.2 | 2.1 | -1.5 |
| CC(=O)Nc1ccc(C#N)nn1 + chlorine (ClCl) → N#Cc1ccc(NC(=O)CCl)nn1 + hydrogen chloride (Cl) | chlorination of a saturated carbon | -25.3 | -24.2 | 17.7 |
| CC(=O)Nc1ccc(C#N)nn1 + water (O) → CC(=O)Nc1ccc(C(N)=O)nn1 | addition of water to the C≡N bond | -25.6 | -14.2 | 10.4 |
| CC(=O)Nc1ccc(C#N)nn1 + nitric acid (O[N+](=O)[O-]) → CC(=O)Nc1nnc(C#N)cc1[N+](=O)[O-] + water (O) | nitration of the aromatic ring with nitric acid | -17.8 | -15.9 | 11.7 |
| CC(=O)Nc1ccc(C#N)nn1 + water (O) → acetic acid (CC(=O)O) + N#Cc1ccc(N)nn1 | hydrolysis of the C(=O)-N bond | 0.7 | -0.7 | 0.5 |